Electron affinities of radicals, calculated (isolated molecules, 298.15 K, ±2 kJ/mol)

radical	anion	electron affinity (kJ/mol)
COS(=O)(=O)c1cccc([CH]C#N)c1	COS(=O)(=O)c1cccc([CH-]C#N)c1	239
[CH2]C(=O)CC=CC(=O)Cc1cccs1	[CH2-]C(=O)CC=CC(=O)Cc1cccs1	238
CC(=O)[CH]C=CC(=O)Cc1cccs1	CC(=O)[CH-]C=CC(=O)Cc1cccs1	265
CC(=O)CC=CC(=O)[CH]c1cccs1	CC(=O)CC=CC(=O)[CH-]c1cccs1	225
[C]#CN1CCC(C#N)CC1=O	[C-]#CN1CCC(C#N)CC1=O	300
C#CN1CC[C](C#N)CC1=O	C#CN1CC[C-](C#N)CC1=O	187
C#CN1CCC(C#N)[CH]C1=O	C#CN1CCC(C#N)[CH-]C1=O	234
COc1c(C([O])c2ccncc2)ccc(Oc2nnsn2)c1C	COc1c(C([O-])c2ccncc2)ccc(Oc2nnsn2)c1C	281
COc1cc(-c2ccccc2)cc([O])n1	COc1cc(-c2ccccc2)cc([O-])n1	261